Relaxed molecules: calculated positions (Å); atoms in the order of the SMILES, hydrogens last

Positions:
O1 4.882 -1.737 0.438
C2 4.155 -0.681 1.053
C3 2.973 -0.274 0.239
C4 1.714 -0.295 0.694
C5 0.577 0.095 -0.126
N6 -0.611 0.072 0.335
C7 -1.673 0.464 -0.554
C8 -2.856 -0.518 -0.686
C9 -3.805 0.701 -0.695
C10 -2.675 1.508 -0.019
H11 4.278 -2.470 0.311
H12 3.837 -0.955 2.062
H13 4.863 0.143 1.137
H14 3.171 0.030 -0.784
H15 1.492 -0.604 1.709
H16 0.791 0.406 -1.156
H17 -1.299 0.755 -1.543
H18 -2.954 -1.089 0.235
H19 -2.859 -1.193 -1.539
H20 -4.749 0.609 -0.164
H21 -3.999 1.050 -1.707
H22 -2.526 2.547 -0.308
H23 -2.730 1.433 1.066

Bonds of each atom but hydrogen, with their lengths:
O1: C2 1.422, H11 0.958
C2: O1 1.422, C3 1.492, H12 1.093, H13 1.090
C3: C2 1.492, C4 1.339, H14 1.085
C4: C3 1.339, C5 1.455, H15 1.084
C5: C4 1.455, N6 1.275, H16 1.097
N6: C5 1.275, C7 1.439
C7: N6 1.439, C8 1.543, C10 1.543, H17 1.097
C8: C7 1.543, C9 1.545, H18 1.088, H19 1.088
C9: C8 1.545, C10 1.544, H20 1.087, H21 1.088
C10: C7 1.543, C9 1.544, H22 1.089, H23 1.089

Double bonds: C3=C4, C5=N6

C3=C4 E: C2 and C5 on opposite sides
C5=N6 E: C4 and C7 on opposite sides

SMILES: OC/C=C/C=N/C1CCC1


Positions:
C1 0.390 1.122 2.365
O2 1.086 0.013 1.835
C3 0.820 -0.286 0.544
C4 -0.020 0.348 -0.280
C5 -0.218 -0.117 -1.671
C6 -0.960 -1.343 -1.984
O7 0.468 -1.306 -2.057
H8 0.709 1.218 3.398
H9 0.635 2.033 1.817
H10 -0.689 0.959 2.327
H11 1.385 -1.143 0.211
H12 -0.583 1.218 0.027
H13 -0.206 0.656 -2.433
H14 -1.355 -1.924 -1.160
H15 -1.461 -1.447 -2.938

Bonds of each atom but hydrogen, with their lengths:
C1: O2 1.413, H8 1.085, H9 1.091, H10 1.092
O2: C1 1.413, C3 1.352
C3: O2 1.352, C4 1.337, H11 1.079
C4: C3 1.337, C5 1.480, H12 1.081
C5: C4 1.480, C6 1.467, O7 1.426, H13 1.086
C6: C5 1.467, O7 1.430, H14 1.083, H15 1.083
O7: C5 1.426, C6 1.430

Double bond: C3=C4

C3=C4 E: O2 and C5 on opposite sides

SMILES: CO/C=C/[C@@H]1CO1